**Conformers (computed, gas phase, atoms numbered as in the SMILES, hydrogens last, ±0.1 kcal/mol)**

CN(C)[C@H]1CCCCCC[C@@H]1S(C)(=O)=O:

conformer	shape	ΔE (kcal/mol)
1	C1-N2-C4-C5 -49°; C10-C11-S12-C13 149°	0.00
2	C1-N2-C4-C5 -58°; C10-C11-S12-C13 160°	0.65
3	C1-N2-C4-C5 -49°; C10-C11-S12-C13 157°	1.25
4	C1-N2-C4-C5 -54°; C10-C11-S12-C13 -84°	2.39
5	C1-N2-C4-C5 179°; C10-C11-S12-C13 59°	3.51

CN(C)[C@H]1CCCCS1:

conformer	shape	ΔE (kcal/mol)
1	C1-N2-C4-C5 -64°; N2 on C4 equatorial	0.00
2	C1-N2-C4-C5 -49°; N2 on C4 equatorial	2.46
3	C1-N2-C4-C5 -58°	3.99
4	C1-N2-C4-C5 57°	5.18
5	C1-N2-C4-C5 -59°	5.25

CN(C)[C@H]1CCCCSCC1:

conformer	shape	ΔE (kcal/mol)
1	C1-N2-C4-C5 68°	0.00
2	C1-N2-C4-C5 70°	0.54
3	C1-N2-C4-C5 -52°	0.89
4	C1-N2-C4-C5 165°	1.21
5	C1-N2-C4-C5 70°	1.23

CN(C)[C@H]1CCCCc2ccnnc21:

conformer	shape	ΔE (kcal/mol)
1	C1-N2-C4-C5 170°	0.00
2	C1-N2-C4-C5 -176°	0.17
3	C1-N2-C4-C5 -76°	1.22
4	C1-N2-C4-C5 77°	1.61
5	C1-N2-C4-C5 -179°	3.21

CN(C)[C@H]1CCCN(C)[C@H]1/N=N/[C@]12NCCC[C@@H]1N[C@H]2O:

conformer	shape	ΔE (kcal/mol)
1	C1-N2-C4-C5 -178°; N8-C10-N11-N12 25°; N11-N12-C13-N14 -31°; N19-C20-O21-H49 98°; N2 on C4 equatorial; C9 on N8 equatorial; N11 on C10 axial; N12 on C13 axial; C20 on C13 equatorial; N19 on C18 equatorial	0.00
2	C1-N2-C4-C5 178°; N8-C10-N11-N12 -122°; N11-N12-C13-N14 -35°; N19-C20-O21-H49 97°; N2 on C4 equatorial; C9 on N8 axial; N11 on C10 axial; N12 on C13 axial; C20 on C13 equatorial; N19 on C18 equatorial	1.29
3	C1-N2-C4-C5 72°; N8-C10-N11-N12 -159°; N11-N12-C13-N14 -32°; N19-C20-O21-H49 97°; N2 on C4 axial; C9 on N8 equatorial; N11 on C10 equatorial; N12 on C13 axial; C20 on C13 equatorial; N19 on C18 equatorial	2.12
4	C1-N2-C4-C5 -88°; N8-C10-N11-N12 -144°; N11-N12-C13-N14 -24°; N19-C20-O21-H49 97°; N2 on C4 axial; C9 on N8 equatorial; N11 on C10 equatorial; N12 on C13 axial; C20 on C13 equatorial; N19 on C18 equatorial	4.02
5	C1-N2-C4-C5 171°; N8-C10-N11-N12 -113°; N11-N12-C13-N14 -22°; N19-C20-O21-H49 93°	6.53

CN(C)[C@H]1CCCN(C)[C@@H]1/N=N/[C@]12NCCC[C@H]1N[C@@H]2O:

conformer	shape	ΔE (kcal/mol)
1	C1-N2-C4-C5 167°; N8-C10-N11-N12 128°; N11-N12-C13-N14 20°; N19-C20-O21-H49 -51°	0.00
2	C1-N2-C4-C5 150°; N8-C10-N11-N12 87°; N11-N12-C13-N14 -28°; N19-C20-O21-H49 -50°	0.83
3	C1-N2-C4-C5 -47°; N8-C10-N11-N12 133°; N11-N12-C13-N14 30°; N19-C20-O21-H49 -93°; hydrogen bond O21-H···N12 2.05 Å	0.92
4	C1-N2-C4-C5 45°; N8-C10-N11-N12 114°; N11-N12-C13-N14 -103°; N19-C20-O21-H49 -155°; hydrogen bond O21-H···N11 2.05 Å	3.62